Conformers, calculated (isolated molecules, atoms numbered as in the SMILES, hydrogens last, ±0.004 eV)

**COC(=O)[C@@H]1CCC[C@@](F)(OCC(F)(F)F)C1**

conformer: shape | relative energy (eV)
1: C1-O2-C3-O4 3°; O2-C3-C5-C6 175°; C8-C9-O11-C12 -167°; C9-O11-C12-C13 -161°; O11-C12-C13-F14 63°; C3 on C5 axial; F10 on C9 axial; O11 on C9 equatorial | 0.000
2: C1-O2-C3-O4 -2°; O2-C3-C5-C6 -8°; C8-C9-O11-C12 -178°; C9-O11-C12-C13 160°; O11-C12-C13-F14 177°; C3 on C5 axial; F10 on C9 axial; O11 on C9 equatorial | 0.014
3: C1-O2-C3-O4 -1°; O2-C3-C5-C6 -10°; C8-C9-O11-C12 -167°; C9-O11-C12-C13 -160°; O11-C12-C13-F14 -178°; C3 on C5 axial; F10 on C9 axial; O11 on C9 equatorial | 0.035
4: C1-O2-C3-O4 5°; O2-C3-C5-C6 174°; C8-C9-O11-C12 168°; C9-O11-C12-C13 74°; O11-C12-C13-F14 163°; C3 on C5 axial; F10 on C9 axial; O11 on C9 equatorial | 0.077
5: C1-O2-C3-O4 3°; O2-C3-C5-C6 175°; C8-C9-O11-C12 -140°; C9-O11-C12-C13 -84°; O11-C12-C13-F14 -165°; C3 on C5 axial; F10 on C9 axial; O11 on C9 equatorial | 0.113

**COC(=O)[C@@H]1CCC[C@](F)(OCC(F)(F)F)C1**

1: C1-O2-C3-O4 -1°; O2-C3-C5-C6 -69°; C8-C9-O11-C12 180°; C9-O11-C12-C13 -165°; O11-C12-C13-F14 63°; C3 on C5 equatorial; F10 on C9 axial; O11 on C9 equatorial | 0.000
2: C1-O2-C3-O4 1°; O2-C3-C5-C6 -160°; C8-C9-O11-C12 56°; C9-O11-C12-C13 163°; O11-C12-C13-F14 -62°; C3 on C5 equatorial; F10 on C9 axial; O11 on C9 equatorial | 0.024
3: C1-O2-C3-O4 -1°; O2-C3-C5-C6 -77°; C8-C9-O11-C12 67°; C9-O11-C12-C13 -158°; O11-C12-C13-F14 63°; C3 on C5 equatorial; F10 on C9 axial; O11 on C9 equatorial | 0.039
4: C1-O2-C3-O4 1°; O2-C3-C5-C6 77°; C8-C9-O11-C12 179°; C9-O11-C12-C13 -163°; O11-C12-C13-F14 62°; C3 on C5 equatorial; F10 on C9 axial; O11 on C9 equatorial | 0.052
5: C1-O2-C3-O4 0°; O2-C3-C5-C6 105°; C8-C9-O11-C12 169°; C9-O11-C12-C13 165°; O11-C12-C13-F14 59°; C3 on C5 equatorial; F10 on C9 axial; O11 on C9 equatorial | 0.074